# Calculated bond dissociation enthalpy by substituent (isolated molecules, 298.15 K, from a machine-learned potential, ±0.019 eV)

substituent,molecule,product,bond dissociation enthalpy (eV)
methylthio,CSCC(O)CC=O,CSC[CH]CC=O + [OH],4.152
chloro,O=CCC(O)CCl,O=CC[CH]CCl + [OH],4.175
trifluoromethyl,O=CCC(O)CC(F)(F)F,O=CC[CH]CC(F)(F)F + [OH],4.190
fluoro,O=CCC(O)CF,O=CC[CH]CF + [OH],4.218
carbamoyl,NC(=O)CC(O)CC=O,NC(=O)C[CH]CC=O + [OH],4.221
ethyl,CCCC(O)CC=O,CCC[CH]CC=O + [OH],4.221
isopropyl,CC(C)CC(O)CC=O,CC(C)C[CH]CC=O + [OH],4.227
methoxycarbonyl,COC(=O)CC(O)CC=O,COC(=O)C[CH]CC=O + [OH],4.261

substituent,molecule,product,bond dissociation enthalpy (eV)
methylthio,CSCC(O)CN,CSC[CH]O + [CH2]N,3.418
methylsulfonyl,CS(=O)(=O)CC(O)CN,CS(=O)(=O)C[CH]O + [CH2]N,3.428
methoxycarbonyl,COC(=O)CC(O)CN,COC(=O)C[CH]O + [CH2]N,3.498
formyl,NCC(O)CC=O,[CH2]N + O=CC[CH]O,3.509
tert-butyl,CC(C)(C)CC(O)CN,CC(C)(C)C[CH]O + [CH2]N,3.510
4-methylphenyl,Cc1ccc(CC(O)CN)cc1,Cc1ccc(C[CH]O)cc1 + [CH2]N,3.538
ethyl,CCCC(O)CN,CCC[CH]O + [CH2]N,3.570
cyano,N#CCC(O)CN,N#CC[CH]O + [CH2]N,3.630

substituent,molecule,product,bond dissociation enthalpy (eV)
aminomethyl,NCCC(CC=O)c1ccc(F)cc1,[CH2]C(CCN)c1ccc(F)cc1 + [CH]=O,3.593
isopropyl,CC(C)CC(CC=O)c1ccc(F)cc1,[CH2]C(CC(C)C)c1ccc(F)cc1 + [CH]=O,3.600
vinyl,C=CCC(CC=O)c1ccc(F)cc1,[CH2]C(CC=C)c1ccc(F)cc1 + [CH]=O,3.620
2-oxopropyl,CC(=O)CCC(CC=O)c1ccc(F)cc1,[CH2]C(CCC(C)=O)c1ccc(F)cc1 + [CH]=O,3.623
H,CC(CC=O)c1ccc(F)cc1,[CH2]C(C)c1ccc(F)cc1 + [CH]=O,3.624
trifluoromethoxy,O=CCC(COC(F)(F)F)c1ccc(F)cc1,[CH]=O + [CH2]C(COC(F)(F)F)c1ccc(F)cc1,3.630